# Electron affinities of radicals, computed (gas phase, 298.15 K, machine-learned potential, ±0.5 kcal/mol)

{"radical": "[CH2]C(=O)NCSCCl", "anion": "[CH2-]C(=O)NCSCCl", "electron_affinity_kcal_per_mol": 47.4}
{"radical": "CC(=O)[N]CSCCl", "anion": "CC(=O)[N-]CSCCl", "electron_affinity_kcal_per_mol": 73.8}